# Isomers (calculated, gas phase, 298.15 K)

## C9H7N3OS (±0.6 kcal/mol)

| isomer | relative enthalpy (kcal/mol) |
| --- | --- |
| O=C(Cc1cncs1)c1ccnnc1 | 41.5 |
| O=C(Nc1ccccn1)c1ccns1 | 0.0 |

## C9H13N (±0.2 kcal/mol)

| isomer | relative enthalpy (kcal/mol) |
| --- | --- |
| C=CC[C@@H]1CC[C@H](C#N)C1 | 0.1 |
| C=CC[C@@H]1CC[C@@H](C#N)C1 | 0.0 |